Calculated conformers of N[C@@H]1C[C@H](Cc2ccccc2)CC[C@H]1CO (isolated molecules, atoms numbered as in the SMILES, hydrogens last, from a machine-learned potential, ±0.4 kJ/mol):

conformer  shape                                                                                                                                                                 energy above the lowest (kJ/mol)
1          H17-N1-C2-C3 -48°; C3-C4-C5-C6 173°; C4-C5-C6-C7 106°; C13-C14-C15-O16 69°; C14-C15-O16-H37 -175°; N1 on C2 equatorial; C5 on C4 equatorial; C15 on C14 equatorial    0.00
2          H17-N1-C2-C3 60°; C3-C4-C5-C6 176°; C4-C5-C6-C7 104°; C13-C14-C15-O16 -61°; C14-C15-O16-H37 69°; N1 on C2 equatorial; C5 on C4 equatorial; C15 on C14 equatorial      2.73
3          H17-N1-C2-C3 -55°; C3-C4-C5-C6 63°; C4-C5-C6-C7 -106°; C13-C14-C15-O16 62°; C14-C15-O16-H37 64°; N1 on C2 equatorial; C5 on C4 equatorial; C15 on C14 equatorial      3.29
4          H17-N1-C2-C3 50°; C3-C4-C5-C6 174°; C4-C5-C6-C7 -73°; C13-C14-C15-O16 62°; C14-C15-O16-H37 -72°; N1 on C2 equatorial; C5 on C4 equatorial; C15 on C14 equatorial      3.70
5          H17-N1-C2-C3 -176°; C3-C4-C5-C6 62°; C4-C5-C6-C7 -102°; C13-C14-C15-O16 -60°; C14-C15-O16-H37 -177°; N1 on C2 equatorial; C5 on C4 equatorial; C15 on C14 equatorial  5.36